Bond lengths and angles (calculated, isolated molecules, atoms numbered as in the SMILES, hydrogens last)

COP(=O)(/C=C\CC=O)OC

bond: length (Å)
C1-O2: 1.439
O2-P3: 1.584
P3=O4: 1.465
P3-C5: 1.775
C5=C6: 1.338
C6-C7: 1.496
C7-C8: 1.508
C8=O9: 1.206
P3-O10: 1.575
O10-C11: 1.435

angle: value (degrees)
C1-O2-P3: 118.1
O2-P3-O4: 113.9
O2-P3-C5: 105.9
O2-P3-O10: 101.1
O4-P3-C5: 115.8
O4-P3-O10: 116.9
C5-P3-O10: 101.3
P3-C5-C6: 125.1
C5-C6-C7: 126.3
C6-C7-C8: 113.8
C7-C8-O9: 125.2
P3-O10-C11: 118.4

COP(=O)(/C=C\CSC)OC

bond: length (Å)
C1-O2: 1.435
O2-P3: 1.575
P3=O4: 1.465
P3-C5: 1.774
C5=C6: 1.341
C6-C7: 1.491
C7-S8: 1.815
S8-C9: 1.801
P3-O10: 1.590
O10-C11: 1.433

angle: value (degrees)
C1-O2-P3: 118.3
O2-P3-O4: 116.7
O2-P3-C5: 100.9
O2-P3-O10: 101.1
O4-P3-C5: 117.0
O4-P3-O10: 113.3
C5-P3-O10: 105.8
P3-C5-C6: 126.6
C5-C6-C7: 127.5
C6-C7-S8: 109.9
C7-S8-C9: 99.2
P3-O10-C11: 117.6

COP(=O)(OC)O/C=C/CF

bond: length (Å)
C1-O2: 1.437
O2-P3: 1.563
P3=O4: 1.457
P3-O5: 1.567
O5-C6: 1.437
P3-O7: 1.588
O7-C8: 1.378
C8=C9: 1.327
C9-C10: 1.484
C10-F11: 1.394

angle: value (degrees)
C1-O2-P3: 118.2
O2-P3-O4: 117.0
O2-P3-O5: 102.5
O2-P3-O7: 101.7
O4-P3-O5: 116.1
O4-P3-O7: 114.5
O5-P3-O7: 102.8
P3-O5-C6: 118.0
P3-O7-C8: 120.3
O7-C8-C9: 120.5
C8-C9-C10: 120.6
C9-C10-F11: 110.2

COP(=O)(OC)O/C=C\CF

bond: length (Å)
C1-O2: 1.437
O2-P3: 1.568
P3=O4: 1.457
P3-O5: 1.564
O5-C6: 1.437
P3-O7: 1.587
O7-C8: 1.382
C8=C9: 1.328
C9-C10: 1.487
C10-F11: 1.394

angle: value (degrees)
C1-O2-P3: 118.2
O2-P3-O4: 116.2
O2-P3-O5: 102.5
O2-P3-O7: 102.6
O4-P3-O5: 117.0
O4-P3-O7: 114.7
O5-P3-O7: 101.7
P3-O5-C6: 118.3
P3-O7-C8: 120.3
O7-C8-C9: 120.8
C8-C9-C10: 124.4
C9-C10-F11: 109.6

COc1ccc(/C=C/CC=O)cc1

bond: length (Å)
C1-O2: 1.415
O2-C3: 1.358
C3:C4: 1.390
C4:C5: 1.394
C5:C6: 1.392
C6-C7: 1.465
C7=C8: 1.338
C8-C9: 1.500
C9-C10: 1.510
C10=O11: 1.206
C6:C12: 1.404
C12:C13: 1.380
C13:C3: 1.399

angle: value (degrees)
C1-O2-C3: 116.8
O2-C3-C4: 124.6
O2-C3-C13: 115.8
C4-C3-C13: 119.6
C3-C4-C5: 119.3
C4-C5-C6: 122.0
C5-C6-C7: 119.1
C5-C6-C12: 117.6
C7-C6-C12: 123.3
C6-C7-C8: 127.0
C7-C8-C9: 123.5
C8-C9-C10: 109.5
C9-C10-O11: 124.4
C6-C12-C13: 121.1

COc1ccc(/C=C\CC=O)cc1

bond: length (Å)
C1-O2: 1.415
O2-C3: 1.358
C3:C4: 1.397
C4:C5: 1.381
C5:C6: 1.403
C6-C7: 1.469
C7=C8: 1.341
C8-C9: 1.503
C9-C10: 1.508
C10=O11: 1.207
C6:C12: 1.394
C12:C13: 1.394
C13:C3: 1.391

angle: value (degrees)
C1-O2-C3: 116.8
O2-C3-C4: 115.8
O2-C3-C13: 124.5
C4-C3-C13: 119.7
C3-C4-C5: 119.9
C4-C5-C6: 121.5
C5-C6-C7: 118.5
C5-C6-C12: 117.7
C7-C6-C12: 123.7
C6-C7-C8: 128.5
C7-C8-C9: 126.3
C8-C9-C10: 110.4
C9-C10-O11: 124.2
C6-C12-C13: 121.3